# Isomers (calculated, gas phase, 298.15 K)

## C5H12N2 (±0.17 kcal/mol)

isomer	relative enthalpy (kcal/mol)
C/C=N/CN(C)C	0.0
C/C=N\CN(C)C	3.1

## C12H15ClN4OS (±0.8 kcal/mol)

isomer	relative enthalpy (kcal/mol)
NC(=O)[C@]1(Nc2cncc(Cl)n2)CC[C@@H]2CS[C@@H]2C1	0.0
C[C@H]1NC[C@@H](Sc2nc3[nH]ccc3cc2NCCl)O1	6.5

## C8H14BrN (±0.2 kcal/mol)

isomer	relative enthalpy (kcal/mol)
Br[C@H]1CCC[C@@H](C2CC2)N1	0.0
Br[C@H]1CCC[C@H](C2CC2)N1	2.8

## C5H11BrN2 (±0.18 kcal/mol)

isomer	relative enthalpy (kcal/mol)
CN(/C=C/Br)CCN	0.0
CN(/C=C\Br)CCN	2.3